## Calculated conformers (isolated molecules, atoms numbered as in the SMILES, hydrogens last, ±0.4 kJ/mol)

### Oc1nc(-c2ccccc2)co1

{"conformer": "1", "shape": "H13-O1-C2-N3 0°; N3-C4-C5-C6 -1°", "delta_e_kj_per_mol": 0.0}
{"conformer": "2", "shape": "H13-O1-C2-N3 -180°; N3-C4-C5-C6 -180°", "delta_e_kj_per_mol": 8.9}

### N=C(CC1CC1)OCCCl

{"conformer": "1", "shape": "N1-C2-C3-C4 8°; C2-C3-C4-C5 -151°; N1-C2-O7-C8 2°; C2-O7-C8-C9 77°; O7-C8-C9-Cl10 61°", "delta_e_kj_per_mol": 0.0}
{"conformer": "2", "shape": "N1-C2-C3-C4 -9°; C2-C3-C4-C5 81°; N1-C2-O7-C8 -4°; C2-O7-C8-C9 81°; O7-C8-C9-Cl10 174°", "delta_e_kj_per_mol": 0.3}
{"conformer": "3", "shape": "N1-C2-C3-C4 9°; C2-C3-C4-C5 -150°; N1-C2-O7-C8 -1°; C2-O7-C8-C9 -178°; O7-C8-C9-Cl10 68°", "delta_e_kj_per_mol": 1.7}
{"conformer": "4", "shape": "N1-C2-C3-C4 -9°; C2-C3-C4-C5 150°; N1-C2-O7-C8 -1°; C2-O7-C8-C9 180°; O7-C8-C9-Cl10 179°", "delta_e_kj_per_mol": 1.8}
{"conformer": "5", "shape": "N1-C2-C3-C4 112°; C2-C3-C4-C5 -81°; N1-C2-O7-C8 -3°; C2-O7-C8-C9 80°; O7-C8-C9-Cl10 174°", "delta_e_kj_per_mol": 4.9}

### C#C/C=C/CC(C)C

{"conformer": "1", "shape": "C3-C4-C5-C6 119°; C4-C5-C6-C7 -64°", "delta_e_kj_per_mol": 0.0}
{"conformer": "2", "shape": "C3-C4-C5-C6 115°; C4-C5-C6-C7 -63°", "delta_e_kj_per_mol": 2.9}
{"conformer": "3", "shape": "C3-C4-C5-C6 -12°; C4-C5-C6-C7 -69°", "delta_e_kj_per_mol": 5.5}
{"conformer": "4", "shape": "C3-C4-C5-C6 0°; C4-C5-C6-C7 -65°", "delta_e_kj_per_mol": 17.2}

### C#C/C=C\CC(C)C

{"conformer": "1", "shape": "C3-C4-C5-C6 117°; C4-C5-C6-C7 -65°", "delta_e_kj_per_mol": 0.0}
{"conformer": "2", "shape": "C3-C4-C5-C6 105°; C4-C5-C6-C7 -176°", "delta_e_kj_per_mol": 2.0}
{"conformer": "3", "shape": "C3-C4-C5-C6 111°; C4-C5-C6-C7 61°", "delta_e_kj_per_mol": 2.7}
{"conformer": "4", "shape": "C3-C4-C5-C6 0°; C4-C5-C6-C7 65°", "delta_e_kj_per_mol": 30.9}

### CC(C)C(O)(O)CN

{"conformer": "1", "shape": "C1-C2-C4-O5 62°; C2-C4-O5-H16 -77°; C2-C4-O6-H17 -158°; C2-C4-C7-N8 168°; C4-C7-N8-H20 -165°; hydrogen bond O6-H···N8 2.04 Å", "delta_e_kj_per_mol": 0.0}
{"conformer": "2", "shape": "C1-C2-C4-O5 -58°; C2-C4-O5-H16 -75°; C2-C4-O6-H17 -161°; C2-C4-C7-N8 171°; C4-C7-N8-H20 -166°; hydrogen bond O6-H···N8 2.07 Å", "delta_e_kj_per_mol": 1.4}
{"conformer": "3", "shape": "C1-C2-C4-O5 59°; C2-C4-O5-H16 -64°; C2-C4-O6-H17 -178°; C2-C4-C7-N8 171°; C4-C7-N8-H20 51°", "delta_e_kj_per_mol": 14.4}

### COC(=O)C/N=C/O

{"conformer": "1", "shape": "C1-O2-C3-O4 -1°; O2-C3-C5-N6 148°; C3-C5-N6-C7 85°; N6-C7-O8-H15 2°", "delta_e_kj_per_mol": 0.0}
{"conformer": "2", "shape": "C1-O2-C3-O4 -1°; O2-C3-C5-N6 -43°; C3-C5-N6-C7 114°; N6-C7-O8-H15 1°", "delta_e_kj_per_mol": 1.8}
{"conformer": "3", "shape": "C1-O2-C3-O4 -1°; O2-C3-C5-N6 150°; C3-C5-N6-C7 71°; N6-C7-O8-H15 179°", "delta_e_kj_per_mol": 20.5}
{"conformer": "4", "shape": "C1-O2-C3-O4 2°; O2-C3-C5-N6 49°; C3-C5-N6-C7 -113°; N6-C7-O8-H15 180°", "delta_e_kj_per_mol": 22.9}